**Electron affinities of radicals (computed, gas phase, 298.15 K, ±0.02 eV)**

{"radical": "C=CCNC(=O)[C](N)CC", "anion": "C=CCNC(=O)[C-](N)CC", "electron_affinity_ev": 1.046}
{"radical": "[NH]c1cc(-c2ccccc2)[nH]n1", "anion": "[NH-]c1cc(-c2ccccc2)[nH]n1", "electron_affinity_ev": 1.474}
{"radical": "C=CCNC(=O)C([NH])CC", "anion": "C=CCNC(=O)C([NH-])CC", "electron_affinity_ev": 1.647}
{"radical": "C[Si](C)(C)N1C[N]CC(OC(F)(F)F)(OC(F)(F)F)C1", "anion": "C[Si](C)(C)N1C[N-]CC(OC(F)(F)F)(OC(F)(F)F)C1", "electron_affinity_ev": 1.861}
{"radical": "CO[CH]S(=O)(=O)NCC#N", "anion": "CO[CH-]S(=O)(=O)NCC#N", "electron_affinity_ev": 2.086}
{"radical": "CC(=O)[CH]C(O)CN(C)C", "anion": "CC(=O)[CH-]C(O)CN(C)C", "electron_affinity_ev": 2.106}
{"radical": "COCS(=O)(=O)N[CH]C#N", "anion": "COCS(=O)(=O)N[CH-]C#N", "electron_affinity_ev": 2.158}
{"radical": "[CH2]C(=O)CC(O)CN(C)C", "anion": "[CH2-]C(=O)CC(O)CN(C)C", "electron_affinity_ev": 2.307}
{"radical": "CC(=O)CC([O])CN(C)C", "anion": "CC(=O)CC([O-])CN(C)C", "electron_affinity_ev": 2.404}
{"radical": "NC1=N[N]C(c2ccccc2)=C1", "anion": "Nc1cc(-c2ccccc2)[n-]n1", "electron_affinity_ev": 2.423}
{"radical": "C=CC1C[C](C(=O)OC)C(=O)O1", "anion": "C=CC1C[C-](C(=O)OC)C(=O)O1", "electron_affinity_ev": 2.777}
{"radical": "C#CCCC([O])(OC)C1CO1", "anion": "C#CCCC([O-])(OC)C1CO1", "electron_affinity_ev": 2.941}
{"radical": "C=CC[N]C(=O)C(N)CC", "anion": "C=CC[N-]C(=O)C(N)CC", "electron_affinity_ev": 3.005}
{"radical": "[C]#CCCC(O)(OC)C1CO1", "anion": "[C-]#CCCC(O)(OC)C1CO1", "electron_affinity_ev": 3.372}
{"radical": "COCS(=O)(=O)[N]CC#N", "anion": "COCS(=O)(=O)[N-]CC#N", "electron_affinity_ev": 3.714}